**Calculated reaction thermochemistry (isolated molecules, 298.15 K, from a machine-learned potential, ±0.03 eV)**

| reaction | type | ΔH (eV) |
| --- | --- | --- |
| CC(F)CN(C)C + C ⇌ CC + CN(C)CCF | exchange of groups with methane | 0.315 |
| C1Cc2n[nH]nc2CO1 + ClCl ⇌ ClC1Cc2n[nH]nc2CO1 + Cl | chlorination of a saturated carbon | -1.424 |
| CC(=O)NCC(=O)N(C)CN(C)C + ClCl ⇌ CC(=O)NC(Cl)C(=O)N(C)CN(C)C + Cl | chlorination of a saturated carbon | -1.247 |
| C=CC=CC(=C)c1cccs1 + O[N+](=O)[O-] ⇌ C=CC=CC(=C)c1sccc1[N+](=O)[O-] + O | nitration of the aromatic ring with nitric acid | -1.181 |
| CS(=O)(=O)C1CCN(C(=O)O)C(=O)C1 + ClCl ⇌ CS(=O)(=O)C1CC(=O)N(C(=O)O)CC1Cl + Cl | chlorination of a saturated carbon | -1.201 |
| CC(=O)Nc1ccc2cccc(C#N)c2c1 + ClCl ⇌ N#Cc1cccc2ccc(NC(=O)CCl)cc12 + Cl | chlorination of a saturated carbon | -1.149 |